Computed conformers (isolated molecules, atoms numbered as in the SMILES, hydrogens last, machine-learned potential, ±0.4 kJ/mol):

**O=C(Cc1nc(O)ncc1NO)[C@@H]1Cc2scnc2[C@@H]2CCC[C@H]12**

conformer  shape                                                                                                                             ΔE (kJ/mol)
1          O1-C2-C3-C4 72°; C2-C3-C4-N5 103°; N5-C6-O7-H27 180°; C9-C10-N11-O12 -12°; C10-N11-O12-H30 122°; hydrogen bond N11-H···O1 2.04 Å  0.0
2          O1-C2-C3-C4 74°; C2-C3-C4-N5 105°; N5-C6-O7-H27 1°; C9-C10-N11-O12 -13°; C10-N11-O12-H30 123°; hydrogen bond N11-H···O1 2.01 Å    6.3
3          O1-C2-C3-C4 65°; C2-C3-C4-N5 101°; N5-C6-O7-H27 1°; C9-C10-N11-O12 112°; C10-N11-O12-H30 -120°; hydrogen bond N11-H···O1 2.11 Å   10.2
4          O1-C2-C3-C4 98°; C2-C3-C4-N5 99°; N5-C6-O7-H27 -180°; C9-C10-N11-O12 -16°; C10-N11-O12-H30 124°; hydrogen bond N11-H···O1 2.18 Å  12.1
5          O1-C2-C3-C4 100°; C2-C3-C4-N5 100°; N5-C6-O7-H27 1°; C9-C10-N11-O12 -96°; C10-N11-O12-H30 -106°; hydrogen bond O12-H···O1 1.96 Å  13.5

**O=C(Cc1nc(O)ncc1NO)[C@@H]1Cc2scnc2[C@H]2CCC[C@@H]21**

conformer  shape                                                                                                                               ΔE (kJ/mol)
1          O1-C2-C3-C4 45°; C2-C3-C4-N5 104°; N5-C6-O7-H27 180°; C9-C10-N11-O12 -5°; C10-N11-O12-H30 123°; hydrogen bond N11-H···O1 2.08 Å     0.0
2          O1-C2-C3-C4 -85°; C2-C3-C4-N5 -99°; N5-C6-O7-H27 -180°; C9-C10-N11-O12 14°; C10-N11-O12-H30 -125°; hydrogen bond N11-H···O1 2.09 Å  0.5
3          O1-C2-C3-C4 89°; C2-C3-C4-N5 98°; N5-C6-O7-H27 -180°; C9-C10-N11-O12 -14°; C10-N11-O12-H30 124°; hydrogen bond N11-H···O1 2.11 Å    3.6
4          O1-C2-C3-C4 40°; C2-C3-C4-N5 104°; N5-C6-O7-H27 -180°; C9-C10-N11-O12 118°; C10-N11-O12-H30 -118°; hydrogen bond N11-H···O1 2.14 Å  5.0
5          O1-C2-C3-C4 84°; C2-C3-C4-N5 99°; N5-C6-O7-H27 1°; C9-C10-N11-O12 -13°; C10-N11-O12-H30 124°; hydrogen bond N11-H···O1 2.09 Å       7.3

**O=C(Cc1nc(O)ncc1NO)[C@@H]1Cc2scnc2[C@H]2CCC[C@H]21**

conformer  shape                                                                                                                               ΔE (kJ/mol)
1          O1-C2-C3-C4 93°; C2-C3-C4-N5 100°; N5-C6-O7-H27 -180°; C9-C10-N11-O12 -15°; C10-N11-O12-H30 124°; hydrogen bond N11-H···O1 2.11 Å   0.0
2          O1-C2-C3-C4 122°; C2-C3-C4-N5 130°; N5-C6-O7-H27 -180°; C9-C10-N11-O12 120°; C10-N11-O12-H30 116°; hydrogen bond O12-H···O1 2.04 Å  1.7
3          O1-C2-C3-C4 72°; C2-C3-C4-N5 102°; N5-C6-O7-H27 180°; C9-C10-N11-O12 -12°; C10-N11-O12-H30 124°; hydrogen bond N11-H···O1 2.04 Å    4.5
4          O1-C2-C3-C4 71°; C2-C3-C4-N5 103°; N5-C6-O7-H27 0°; C9-C10-N11-O12 -13°; C10-N11-O12-H30 122°; hydrogen bond N11-H···O1 2.04 Å      8.6

**CSCC(=O)OCC#N**

conformer  shape                                                                  ΔE (kJ/mol)
1          C1-S2-C3-C4 -66°; S2-C3-C4-O5 92°; C3-C4-O6-C7 172°; C4-O6-C7-C8 -74°  0.0
2          C1-S2-C3-C4 -71°; S2-C3-C4-O5 88°; C3-C4-O6-C7 176°; C4-O6-C7-C8 80°   0.6
3          C1-S2-C3-C4 -72°; S2-C3-C4-O5 86°; C3-C4-O6-C7 175°; C4-O6-C7-C8 179°  1.3
4          C1-S2-C3-C4 83°; S2-C3-C4-O5 99°; C3-C4-O6-C7 177°; C4-O6-C7-C8 -178°  3.6
5          C1-S2-C3-C4 69°; S2-C3-C4-O5 -15°; C3-C4-O6-C7 176°; C4-O6-C7-C8 -78°  4.7

16
CSCC(=O)OCC#N conformer 1, 0.0 kJ/mol
C 0.845 -1.886 -1.432
S -0.912 -1.709 -1.080
C -1.094 0.074 -1.331
C -0.314 0.806 -0.283
O 0.823 1.181 -0.397
O -1.029 0.953 0.859
C -0.282 1.485 1.946
C 0.637 0.482 2.498
N 1.348 -0.311 2.945
H 1.068 -1.563 -2.446
H 1.064 -2.947 -1.337
H 1.450 -1.330 -0.721
H -0.728 0.358 -2.314
H -2.156 0.287 -1.241
H -1.010 1.763 2.701
H 0.289 2.356 1.633

16
CSCC(=O)OCC#N conformer 2, 0.6 kJ/mol
C -1.009 -2.549 -0.760
S -1.832 -1.491 0.443
C -1.504 0.124 -0.305
C -0.049 0.456 -0.166
O 0.815 0.142 -0.939
O 0.194 1.126 0.987
C 1.570 1.395 1.231
C 2.034 2.555 0.462
N 2.400 3.483 -0.122
H -1.115 -3.567 -0.393
H -1.489 -2.467 -1.733
H 0.045 -2.301 -0.845
H -2.117 0.844 0.230
H -1.770 0.107 -1.359
H 2.181 0.531 0.978
H 1.647 1.613 2.292

16
CSCC(=O)OCC#N conformer 3, 1.3 kJ/mol
C -0.139 -0.339 2.848
S 1.270 0.267 1.905
C 0.404 1.328 0.722
C -0.342 0.477 -0.260
O -1.450 0.034 -0.100
O 0.404 0.215 -1.354
C -0.227 -0.683 -2.264
C 0.669 -0.850 -3.407
N 1.350 -1.003 -4.327
H 0.265 -1.019 3.594
H -0.647 0.483 3.348
H -0.837 -0.874 2.210
H -0.295 1.975 1.246
H 1.164 1.919 0.219
H -1.183 -0.283 -2.595
H -0.404 -1.644 -1.785

16
CSCC(=O)OCC#N conformer 4, 3.6 kJ/mol
C -1.608 1.145 1.368
S 0.064 1.664 1.794
C 0.957 0.103 1.591
C 1.316 -0.130 0.153
O 2.382 0.085 -0.356
O 0.251 -0.601 -0.543
C 0.518 -0.767 -1.935
C -0.718 -1.240 -2.556
N -1.683 -1.613 -3.069
H -1.668 0.799 0.342
H -2.234 2.026 1.490
H -1.952 0.368 2.047
H 1.879 0.191 2.159
H 0.355 -0.716 1.981
H 0.824 0.178 -2.379
H 1.315 -1.492 -2.087